Geometry (calculated, isolated molecules, Å, at the energy minimum):

46
C17H22N4O2S
N 2.0843 1.3855 0.6491
H -2.2845 -0.7830 -0.4200
H -1.9743 -4.3965 0.6204
C 1.9541 -2.1348 -1.8705
H -1.5307 0.4137 1.6077
N 3.6331 0.7021 -0.9553
C -0.2308 -2.7103 -0.9693
H -0.1264 4.4890 1.8327
C -2.1570 -2.3251 1.0826
H -3.8133 -1.1931 0.3405
C -2.5832 0.1513 1.4901
H -1.7970 3.2115 0.4625
H -3.0986 1.0349 1.1163
H -1.4128 4.2124 -0.9343
H 1.7281 -1.2347 1.3968
C 0.1409 -2.1880 0.2787
H 0.2598 5.4819 0.4438
H 1.5522 4.4680 -1.5073
N 2.5543 2.6907 -1.2934
H -3.4193 -3.6497 -0.0574
H 2.6649 -2.1193 -2.6829
C -2.3561 -3.5000 0.1311
N -0.7308 -2.2347 1.3610
C -2.7516 -1.0240 0.5374
O 4.1659 -0.8103 0.9745
H -0.4836 -1.5980 2.1007
H -2.1803 -2.5838 -1.8159
C 2.2970 -1.6168 -0.6226
H 0.7054 2.1352 1.9746
S 3.8597 -0.8483 -0.4109
C -1.4471 4.1968 0.1547
O 4.7732 -1.3815 -1.3677
H -2.6467 -2.5538 2.0322
C -0.0669 4.4851 0.7433
C 1.6795 3.5985 -0.8717
C 1.2140 2.3193 1.0337
C -1.6141 -3.2723 -1.1832
C 2.7087 1.6268 -0.4988
H -1.5441 -4.2081 -1.7391
H -2.1747 4.9370 0.4842
C 0.9538 3.4747 0.3102
H 0.3983 -3.0999 -2.9733
C 1.4198 -1.6470 0.4463
H -2.9882 -0.0788 2.4769
C 0.6897 -2.6817 -2.0178
H 3.9753 0.8590 -1.8908
SMILES: CCc1cnc(NS(=O)(=O)c2ccc3c(c2)N[C@@H](CC)CC3)nc1

41
C13H17BrF3N5O2
N 0.5638 -3.2766 1.1682
C 1.1395 2.2431 0.2238
C 1.7498 4.4970 -2.1156
H 0.6022 1.7209 -3.7689
H 0.1350 -4.9865 2.2285
N -0.1332 -1.8740 3.4392
C -0.7064 -3.8852 4.6474
C 0.0554 -0.9744 -0.7203
H -1.2833 -0.5527 -2.9313
H -0.2989 -4.8956 4.6929
C -0.1982 -3.2023 3.4164
O -1.0799 -1.3463 -0.6124
H -2.5968 -4.4262 5.5574
C -0.2854 -0.1734 -3.1494
O 1.0131 -1.2421 0.2016
C -2.2333 -3.9301 4.6598
H -1.4934 2.1412 -4.6745
H 0.2114 2.3630 0.8001
C 0.5722 -1.9561 1.2907
H -2.2849 1.7059 -3.3166
F 2.2359 3.9459 -3.2309
C 0.5521 3.7417 -1.5907
H 0.1412 4.3163 -0.7545
H -2.6146 -4.4706 3.7937
H -0.1896 3.7350 -2.3884
C -0.2771 1.3717 -3.2284
N 0.9190 2.3920 -1.2074
F 1.4091 5.7604 -2.4097
H 0.1711 -0.7385 -3.9562
H -2.6390 -2.9204 4.6339
C 0.0229 1.4026 -1.7219
N -1.4308 2.1213 -3.6661
C 0.1645 -3.9044 2.2596
H 1.8610 2.9843 0.5570
Br 2.4168 -0.1999 -2.1746
H -0.9328 1.3505 -1.1699
H 1.5494 1.2568 0.4303
H -0.3421 -3.3382 5.5153
C 0.5221 -0.0823 -1.8403
F 2.7511 4.5523 -1.2304
N 0.2614 -1.2263 2.3426
SMILES: CCc1cnc(OC(=O)[C@@]2(Br)C[C@@H](N)[C@@H]2N(C)CC(F)(F)F)nn1

41
C13H17BrF3N5O2
H -4.3174 -0.2690 1.0276
H 2.1651 4.0845 -4.0794
F -1.9046 -3.9604 2.4878
H 3.6639 1.1458 -1.2134
F -0.3627 -5.2878 1.7673
C -2.8198 -1.7506 0.3411
H 4.5473 3.0813 -2.4369
H 3.8379 4.0286 -4.6469
H 3.7526 4.6386 -2.2333
H -0.6545 -3.3133 0.2366
C -3.4504 -0.3300 0.3755
N -2.2124 -2.1770 -0.9050
C -0.1640 -3.0314 1.1653
N 1.8417 1.1887 -0.2562
H 2.9657 2.5304 -4.3153
H 0.1881 -0.0139 2.5870
H -3.6617 0.1240 -0.5888
C 3.1130 3.5584 -3.9855
F 0.0564 -3.9182 3.3744
C -1.8406 -1.2758 1.4580
H -2.9345 -2.5144 -1.5268
N -0.4479 -1.6383 1.4379
C -2.1947 0.2015 1.0899
O -0.1979 1.4736 0.7485
C -1.1874 0.7928 0.1279
Br -2.5324 1.3958 2.5763
C -0.5936 -4.0455 2.2097
H -1.7597 -1.3980 -1.3670
C 2.5940 2.9886 -1.6106
C 0.7784 1.9613 -0.0896
N 1.4908 3.6912 -1.3601
C 2.7650 1.7237 -1.0381
H -0.1348 -1.4658 3.5463
H 0.9130 -3.1498 1.0458
N 0.5521 3.1662 -0.5761
C 0.2616 -1.0974 2.5943
C 3.5959 3.6043 -2.5374
H -2.3207 -1.4719 2.4256
H 1.3130 -1.3694 2.5225
H -3.4764 -2.5463 0.6840
O -1.2272 0.6448 -1.0630
SMILES: CCc1cnc(OC(=O)[C@@]2(Br)C[C@@H](N)[C@H]2N(C)CC(F)(F)F)nn1

41
C13H17BrF3N5O2
N 1.6591 -0.4252 2.4497
F 2.6618 2.2868 4.7069
H -0.3652 0.2728 2.4184
C -1.7130 -0.4454 -1.0331
H -0.1172 -1.4356 2.0274
H 3.3995 0.2546 3.3498
C 2.3240 0.3017 3.5094
H 3.9127 1.0868 0.7344
N -2.4534 -1.4742 -1.3893
H -5.8713 -0.4202 -2.8519
H 0.0587 -0.8822 3.6943
H -5.4816 1.2937 -2.9760
H -4.0571 0.8142 -4.9949
C 1.7675 -0.9422 -0.0966
Br 1.7663 -2.8348 0.3432
H 1.5208 0.9569 0.8416
F 2.2667 2.4968 2.5969
H 3.7570 -1.2437 -1.0751
C 3.1151 -0.4695 -0.6648
C -3.0444 1.0890 -1.9173
C -3.8782 0.0494 -2.3496
N 4.3558 -0.7652 1.5500
F 0.6720 1.9709 3.9432
N -1.9380 0.8467 -1.2383
C -4.8164 0.1087 -4.6583
C 1.9701 1.7675 3.6849
H 2.0954 -0.1828 4.4585
N -3.5732 -1.2132 -2.0653
O -0.5928 -0.7588 -0.3006
H -4.4518 -0.8987 -4.8501
H 5.2737 -0.8293 1.1293
C 0.5789 -0.6911 -0.9883
C 3.5033 0.0789 0.7323
H -5.7165 0.2692 -5.2483
C -5.1077 0.2879 -3.1693
H 2.9559 0.3086 -1.4092
H -3.2896 2.1244 -2.1183
O 0.6435 -0.4387 -2.1561
H 3.9805 -1.7041 1.6043
C 0.2280 -0.6171 2.6524
C 2.0011 0.0068 1.1237
SMILES: CCc1cnc(OC(=O)[C@@]2(Br)C[C@H](N)[C@@H]2N(C)CC(F)(F)F)nn1